Conformers (calculated, gas phase, atoms numbered as in the SMILES, hydrogens last, ±0.4 kJ/mol):

**CSC(O)(O)CB(O)O**

conformer: shape | energy above the lowest (kJ/mol)
- 1: C1-S2-C3-O4 53°; S2-C3-O4-H13 -167°; S2-C3-O5-H14 -61°; S2-C3-C6-B7 -60°; C3-C6-B7-O8 -37°; hydrogen bond O8-H···O5 1.99 Å | 0.0
- 2: C1-S2-C3-O4 -65°; S2-C3-O4-H13 61°; S2-C3-O5-H14 179°; S2-C3-C6-B7 179°; C3-C6-B7-O8 152°; hydrogen bond O9-H···O4 1.94 Å | 7.7
- 3: C1-S2-C3-O4 -65°; S2-C3-O4-H13 -42°; S2-C3-O5-H14 -173°; S2-C3-C6-B7 178°; C3-C6-B7-O8 151°; hydrogen bond O9-H···O4 1.94 Å | 8.8
- 4: C1-S2-C3-O4 -166°; S2-C3-O4-H13 57°; S2-C3-O5-H14 177°; S2-C3-C6-B7 178°; C3-C6-B7-O8 152°; hydrogen bond O9-H···O4 1.97 Å | 13.7
- 5: C1-S2-C3-O4 -49°; S2-C3-O4-H13 -76°; S2-C3-O5-H14 44°; S2-C3-C6-B7 63°; C3-C6-B7-O8 -137°; hydrogen bond O4-H···O9 1.96 Å | 23.8

18
CSC(O)(O)CB(O)O conformer 1, 0.0 kJ/mol
C 1.48 1.57 1.35
S 0.49 1.69 -0.15
C -0.81 0.46 0.21
O -1.36 0.79 1.45
O -1.78 0.61 -0.81
C -0.31 -0.97 0.14
B 0.27 -1.42 -1.26
O -0.23 -1.01 -2.45
O 1.31 -2.31 -1.25
H 2.24 2.34 1.27
H 1.96 0.60 1.43
H 0.86 1.76 2.23
H -1.89 0.04 1.74
H -2.12 1.51 -0.74
H -1.16 -1.63 0.38
H 0.43 -1.12 0.92
H -0.94 -0.37 -2.32
H 1.57 -2.55 -2.14

18
CSC(O)(O)CB(O)O conformer 2, 7.7 kJ/mol
C -0.34 -1.48 2.68
S -1.13 -0.10 1.83
C -0.15 -0.07 0.30
O 1.22 0.26 0.54
O -0.22 -1.36 -0.26
C -0.71 1.01 -0.61
B 0.06 1.17 -1.98
O -0.64 1.63 -3.06
O 1.38 0.85 -2.14
H -0.92 -1.65 3.58
H 0.68 -1.25 2.97
H -0.37 -2.37 2.06
H 1.58 -0.42 1.12
H 0.28 -1.34 -1.08
H -1.76 0.80 -0.79
H -0.66 1.96 -0.07
H -0.08 1.73 -3.83
H 1.77 0.64 -1.28

18
CSC(O)(O)CB(O)O conformer 3, 8.8 kJ/mol
C -1.56 -1.31 -2.32
S -1.29 -1.62 -0.57
C -0.22 -0.21 -0.18
O 1.03 -0.31 -0.88
O -0.83 0.95 -0.65
C 0.01 -0.17 1.33
B 0.97 1.00 1.79
O 0.80 1.52 3.03
O 1.94 1.51 0.98
H -2.15 -2.15 -2.69
H -0.62 -1.26 -2.86
H -2.12 -0.39 -2.46
H 1.31 -1.23 -0.82
H -0.21 1.68 -0.54
H 0.44 -1.13 1.64
H -0.95 -0.09 1.83
H 1.45 2.20 3.22
H 2.00 1.00 0.16

18
CSC(O)(O)CB(O)O conformer 4, 13.7 kJ/mol
C -1.18 -2.45 0.59
S -0.81 -1.13 1.75
C 0.26 -0.07 0.73
O 0.88 0.84 1.62
O 1.21 -0.91 0.13
C -0.50 0.77 -0.29
B 0.43 1.73 -1.17
O 0.09 2.10 -2.43
O 1.61 2.20 -0.69
H -1.71 -2.07 -0.27
H -0.27 -2.95 0.28
H -1.82 -3.15 1.12
H 1.35 0.31 2.27
H 1.76 -0.36 -0.45
H -1.23 1.37 0.25
H -1.06 0.08 -0.93
H -0.72 1.71 -2.74
H 1.71 1.98 0.24

**CC(=O)N[C@H]1C[C@@H](Br)CO1**

- 1: C1-C2-N4-C5 173°; C2-N4-C5-C6 138° | 0.0
- 2: C1-C2-N4-C5 -171°; C2-N4-C5-C6 -61° | 5.1
- 3: C1-C2-N4-C5 171°; C2-N4-C5-C6 69° | 5.9
- 4: C1-C2-N4-C5 -18°; C2-N4-C5-C6 170° | 7.2
- 5: C1-C2-N4-C5 -15°; C2-N4-C5-C6 174° | 7.5

**CC(=O)Nc1cc(N)cc(OC(F)(F)F)c1S(C)(=O)=O**

- 1: C1-C2-N4-C5 -178°; C2-N4-C5-C6 1°; C6-C7-N8-H26 159°; C9-C10-O11-C12 65°; C10-O11-C12-F13 -79°; hydrogen bond N4-H···O20 1.77 Å | 0.0
- 2: C1-C2-N4-C5 -177°; C2-N4-C5-C6 1°; C6-C7-N8-H26 20°; C9-C10-O11-C12 66°; C10-O11-C12-F13 42°; hydrogen bond N4-H···O20 1.77 Å | 0.0
- 3: C1-C2-N4-C5 -179°; C2-N4-C5-C6 -1°; C6-C7-N8-H26 -159°; C9-C10-O11-C12 -66°; C10-O11-C12-F13 -162°; hydrogen bond N4-H···O20 1.77 Å | 0.1
- 4: C1-C2-N4-C5 178°; C2-N4-C5-C6 0°; C6-C7-N8-H26 -158°; C9-C10-O11-C12 -66°; C10-O11-C12-F13 -163°; hydrogen bond N4-H···O20 1.77 Å | 0.2
- 5: C1-C2-N4-C5 -179°; C2-N4-C5-C6 -4°; C6-C7-N8-H26 19°; C9-C10-O11-C12 -66°; C10-O11-C12-F13 -163°; hydrogen bond N4-H···O20 1.77 Å | 0.8

**CN(C)[C@H](C=O)CCF**

- 1: C1-N2-C4-C5 74°; N2-C4-C5-O6 -132°; N2-C4-C7-C8 -161°; C4-C7-C8-F9 63° | 0.0
- 2: C1-N2-C4-C5 178°; N2-C4-C5-O6 152°; N2-C4-C7-C8 53°; C4-C7-C8-F9 65° | 5.5
- 3: C1-N2-C4-C5 -160°; N2-C4-C5-O6 -136°; N2-C4-C7-C8 -161°; C4-C7-C8-F9 174° | 5.6
- 4: C1-N2-C4-C5 78°; N2-C4-C5-O6 -132°; N2-C4-C7-C8 -60°; C4-C7-C8-F9 -53° | 6.8
- 5: C1-N2-C4-C5 173°; N2-C4-C5-O6 143°; N2-C4-C7-C8 179°; C4-C7-C8-F9 174° | 8.8

**C=CO[C@H](/C=C/C=O)[S@](C)=O**

- 1: C1-C2-O3-C4 8°; C2-O3-C4-C5 -87°; O3-C4-C5-C6 0°; C5-C6-C7-O8 -179°; O3-C4-S9-C10 -67° | 0.0
- 2: C1-C2-O3-C4 178°; C2-O3-C4-C5 -162°; O3-C4-C5-C6 -4°; C5-C6-C7-O8 180°; O3-C4-S9-C10 47° | 0.3
- 3: C1-C2-O3-C4 180°; C2-O3-C4-C5 -89°; O3-C4-C5-C6 3°; C5-C6-C7-O8 -178°; O3-C4-S9-C10 -67° | 5.0
- 4: C1-C2-O3-C4 -3°; C2-O3-C4-C5 -162°; O3-C4-C5-C6 134°; C5-C6-C7-O8 -179°; O3-C4-S9-C10 -168° | 5.2
- 5: C1-C2-O3-C4 1°; C2-O3-C4-C5 -78°; O3-C4-C5-C6 139°; C5-C6-C7-O8 -180°; O3-C4-S9-C10 -168° | 6.0

**C=CO[C@H](/C=C/C=O)[S@@](C)=O**

- 1: C1-C2-O3-C4 9°; C2-O3-C4-C5 -87°; O3-C4-C5-C6 1°; C5-C6-C7-O8 179°; O3-C4-S9-C10 62° | 0.0
- 2: C1-C2-O3-C4 -166°; C2-O3-C4-C5 -163°; O3-C4-C5-C6 4°; C5-C6-C7-O8 179°; O3-C4-S9-C10 63° | 1.8
- 3: C1-C2-O3-C4 171°; C2-O3-C4-C5 -87°; O3-C4-C5-C6 1°; C5-C6-C7-O8 -180°; O3-C4-S9-C10 61° | 5.2
- 4: C1-C2-O3-C4 -168°; C2-O3-C4-C5 -164°; O3-C4-C5-C6 166°; C5-C6-C7-O8 179°; O3-C4-S9-C10 66° | 6.5
- 5: C1-C2-O3-C4 -6°; C2-O3-C4-C5 -157°; O3-C4-C5-C6 5°; C5-C6-C7-O8 3°; O3-C4-S9-C10 69° | 8.9